Calculated positions (Å), a relaxed molecule. Atoms in the order of the SMILES, hydrogens last

CN(/C=C\C1CCC1)CCC(=O)O

atom  x (Å)   y (Å)   z (Å)
C1    -2.263  2.119   0.306
N2    -1.244  1.096   0.090
C3    -1.841  -0.170  -0.182
C4    -1.202  -1.344  -0.167
C5    0.225   -1.588  0.165
C6    0.584   -2.881  0.939
C7    1.870   -2.981  0.093
C8    1.188   -2.076  -0.953
C9    -0.269  1.504   -0.937
C10   0.671   2.604   -0.453
C11   1.501   2.265   0.775
O12   2.633   2.641   0.917
O13   0.875   1.548   1.719
H14   -2.946  1.784   1.082
H15   -1.802  3.046   0.640
H16   -2.834  2.319   -0.609
H17   -2.900  -0.138  -0.419
H18   -1.792  -2.214  -0.434
H19   0.666   -0.732  0.676
H20   0.675   -2.810  2.021
H21   -0.115  -3.680  0.687
H22   2.699   -2.467  0.577
H23   2.197   -3.969  -0.224
H24   1.793   -1.328  -1.465
H25   0.645   -2.665  -1.693
H26   -0.792  1.847   -1.839
H27   0.308   0.624   -1.210
H28   0.114   3.514   -0.222
H29   1.369   2.859   -1.246
H30   -0.007  1.277   1.364

Double bonds: C3=C4, C11=O12